Isomers, calculated (isolated molecules, 298.15 K, machine-learned potential, ±0.01 eV)

C14H14

isomer,ΔH relative to the lowest isomer listed (eV)
C#CCc1cccc(/C=C\C(=C)C)c1,0.230
C#CCc1cccc(/C=C/C(=C)C)c1,0.000

C5H9FO3

isomer,ΔH relative to the lowest isomer listed (eV)
O=C[C@@H](O)[C@@H](O)CCF,0.005
O=C[C@@H](O)[C@H](O)CCF,0.000

C15H14N2O

isomer,ΔH relative to the lowest isomer listed (eV)
Nc1ccc([C@@H]2NC(=O)[C@H]2c2ccccc2)cc1,0.002
Nc1ccc([C@@H]2NC(=O)[C@@H]2c2ccccc2)cc1,0.000